Calculated conformers (isolated molecules, atoms numbered as in the SMILES, hydrogens last, ±0.004 eV)

Nc1cc([C@H](CO)[C@@H](CO)N[C@H]2CCCNC2)ncn1

conformer	shape	ΔE (eV)
1	H21-N1-C2-C3 -167°; C3-C4-C5-C6 -138°; C4-C5-C6-O7 168°; C5-C6-O7-H27 34°; C4-C5-C8-C9 70°; N11 on C12 equatorial; hydrogen bond O7-H···N11 1.94 Å; hydrogen bond N11-H···O10 2.27 Å	0.000
2	H21-N1-C2-C3 -21°; C3-C4-C5-C6 -159°; C4-C5-C6-O7 55°; C5-C6-O7-H27 -74°; C4-C5-C8-C9 -69°; N11 on C12 equatorial; hydrogen bond O7-H···N18 2.22 Å	0.156
3	H21-N1-C2-C3 -167°; C3-C4-C5-C6 -123°; C4-C5-C6-O7 68°; C5-C6-O7-H27 -173°; C4-C5-C8-C9 80°; N11 on C12 equatorial	0.234

Nc1cc([C@H](CO)[C@@H](CO)N[C@@H]2CCCNC2)ncn1

conformer	shape	ΔE (eV)
1	H21-N1-C2-C3 -20°; C3-C4-C5-C6 -150°; C4-C5-C6-O7 -64°; C5-C6-O7-H27 58°; C4-C5-C8-C9 -66°; N11 on C12 axial; hydrogen bond O7-H···N18 1.94 Å; hydrogen bond N11-H···O7 2.06 Å	0.000
2	H21-N1-C2-C3 -166°; C3-C4-C5-C6 -121°; C4-C5-C6-O7 170°; C5-C6-O7-H27 85°; C4-C5-C8-C9 -64°; N11 on C12 equatorial; hydrogen bond O10-H···N11 2.21 Å; hydrogen bond N11-H···N18 2.10 Å	0.007
3	H21-N1-C2-C3 20°; C3-C4-C5-C6 35°; C4-C5-C6-O7 170°; C5-C6-O7-H27 -70°; C4-C5-C8-C9 -73°; N11 on C12 equatorial; hydrogen bond O10-H···N18 2.02 Å	0.059
4	H21-N1-C2-C3 168°; C3-C4-C5-C6 -153°; C4-C5-C6-O7 -62°; C5-C6-O7-H27 55°; C4-C5-C8-C9 67°; hydrogen bond O7-H···N18 1.91 Å; hydrogen bond O10-H···O7 1.80 Å	0.064
5	H21-N1-C2-C3 -17°; C3-C4-C5-C6 -113°; C4-C5-C6-O7 63°; C5-C6-O7-H27 -70°; C4-C5-C8-C9 93°; N11 on C12 equatorial; hydrogen bond O10-H···N18 1.89 Å	0.255

CC(C)(C)[C@H]1[C@H](C=O)[C@H](CO)C[C@@H]1Oc1nn[nH]n1

conformer	shape	ΔE (eV)
1	C1-C2-C5-C6 -56°; C5-C6-C7-O8 160°; C6-C9-C10-O11 58°; C9-C10-O11-H35 -75°; C12-C13-O14-C15 79°; hydrogen bond O11-H···O8 2.08 Å	0.000
2	C1-C2-C5-C6 -65°; C5-C6-C7-O8 145°; C6-C9-C10-O11 -46°; C9-C10-O11-H35 -60°; C12-C13-O14-C15 79°	0.012
3	C1-C2-C5-C6 -177°; C5-C6-C7-O8 164°; C6-C9-C10-O11 57°; C9-C10-O11-H35 -76°; C12-C13-O14-C15 -62°; hydrogen bond O11-H···O8 2.04 Å	0.058
4	C1-C2-C5-C6 -57°; C5-C6-C7-O8 -6°; C6-C9-C10-O11 -62°; C9-C10-O11-H35 -68°; C12-C13-O14-C15 79°	0.074
5	C1-C2-C5-C6 -179°; C5-C6-C7-O8 -4°; C6-C9-C10-O11 -63°; C9-C10-O11-H35 -69°; C12-C13-O14-C15 81°	0.104

CC(C)(C)[C@H]1[C@H](C=O)[C@@H](CO)C[C@H]1Oc1nn[nH]n1

conformer	shape	ΔE (eV)
1	C1-C2-C5-C6 -177°; C5-C6-C7-O8 -13°; C6-C9-C10-O11 -65°; C9-C10-O11-H35 173°; C12-C13-O14-C15 -77°	0.000
2	C1-C2-C5-C6 -54°; C5-C6-C7-O8 -15°; C6-C9-C10-O11 -64°; C9-C10-O11-H35 173°; C12-C13-O14-C15 -78°	0.002
3	C1-C2-C5-C6 180°; C5-C6-C7-O8 -10°; C6-C9-C10-O11 40°; C9-C10-O11-H35 53°; C12-C13-O14-C15 -84°	0.015
4	C1-C2-C5-C6 66°; C5-C6-C7-O8 -14°; C6-C9-C10-O11 -63°; C9-C10-O11-H35 -70°; C12-C13-O14-C15 -78°	0.022